A distorted molecule: calculated positions (Å) and forces (eV/Å, ±0.009); atoms in the order of the SMILES, hydrogens last

Oc1ccnc(-c2ccc(C(F)(F)F)cc2)n1

Energy above the relaxed shape: 8.46 eV

atom x y z Fx Fy Fz
O1 4.35 -0.27 -1.13 15.93 -4.51 8.86
C2 3.31 -0.11 -1.51 -21.14 6.24 -5.79
C3 3.06 0.59 -2.78 -1.79 -0.80 0.78
C4 1.87 1.04 -3.27 4.74 -8.16 21.21
N5 0.65 0.78 -2.24 3.01 0.95 -2.14
C6 1.00 0.25 -1.07 -2.87 1.70 -1.73
C7 -0.23 0.21 -0.02 11.84 -2.53 -1.30
C8 -1.36 0.41 -0.44 -12.92 2.45 -3.32
C9 -2.59 0.31 0.48 5.83 -0.52 -2.02
C10 -2.28 -0.18 1.70 4.13 0.40 -0.56
C11 -3.27 -0.34 2.65 -5.84 -1.91 2.30
F12 -4.34 0.51 2.48 1.05 -0.48 0.17
F13 -3.90 -1.64 2.58 1.17 1.64 -0.19
F14 -2.91 -0.26 3.91 0.40 0.35 0.50
C15 -0.90 -0.48 2.12 -1.43 -1.30 -0.09
C16 0.10 -0.41 1.13 0.80 -1.29 7.11
N17 2.17 -0.15 -0.69 4.66 -1.67 0.72
H18 4.29 -0.60 -0.12 0.19 0.84 -2.60
H19 3.85 0.55 -3.38 3.43 0.37 -2.64
H20 1.46 1.27 -3.96 -7.74 5.69 -16.03
H21 -1.55 0.65 -1.54 0.38 0.02 1.72
H22 -3.49 0.63 0.13 -2.36 0.48 -0.62
H23 -0.80 -0.94 3.19 0.23 1.02 -2.42
H24 1.12 -0.77 1.58 -1.70 1.04 -1.92